# Reaction thermochemistry (computed, gas phase, 298.15 K, ±0.03 eV)

{"reaction": "CCC1COC1C(C)=O + O -> CCC1COC1C(C)(O)O", "type": "hydration of the carbonyl group", "heat_of_reaction_ev": -0.361}
{"reaction": "CCC1COC1C(C)=O + C -> CC=O + CCC1COC1C", "type": "exchange of groups with methane", "heat_of_reaction_ev": 0.324}
{"reaction": "CCC1COCCC1O + ClCl -> CCC1COCCC1(O)Cl + Cl", "type": "chlorination of a saturated carbon", "heat_of_reaction_ev": -1.532}
{"reaction": "CCC1COCCC1O -> CCC1C=CCOC1 + O", "type": "loss of water", "heat_of_reaction_ev": 0.494}
{"reaction": "CCC1COCCCC1C + ClCl -> CCC1(Cl)COCCCC1C + Cl", "type": "chlorination of a saturated carbon", "heat_of_reaction_ev": -1.415}
{"reaction": "CCC1COCCCC1C + ClCl -> CCC1COCCC(Cl)C1C + Cl", "type": "chlorination of a saturated carbon", "heat_of_reaction_ev": -1.382}
{"reaction": "CCC1COCS1 + OO -> CCC1COCS1=O + O", "type": "oxidation of the sulfur atom with hydrogen peroxide", "heat_of_reaction_ev": -2.217}
{"reaction": "CCC1COCS1 + ClCl -> CCC1(Cl)COCS1 + Cl", "type": "chlorination of a saturated carbon", "heat_of_reaction_ev": -1.274}